Calculated deprotonation enthalpies (isolated molecules, 298.15 K, ±0.5 kcal/mol):

CC(=O)CCC(=O)OO[N+](=O)[O-]:

ion formed,atom,deprotonation enthalpy (kcal/mol)
CC(=O)[CH-]CC(=O)OO[N+](=O)[O-],C,353.5

CC(=O)OCC(=O)OO[N+](=O)[O-]:

ion formed,atom,deprotonation enthalpy (kcal/mol)
CC(=O)O[CH-]C(=O)OO[N+](=O)[O-],C,345.6

CC(=O)OO[N+](=O)[O-] (peroxyacetyl nitrate):

ion formed,atom,deprotonation enthalpy (kcal/mol)
[CH2-]C(=O)OO[N+](=O)[O-],C,352.9